# Computed heats of reaction (gas phase, 298.15 K, machine-learned potential, ±3 kJ/mol)

{"reaction": "N#Cc1nc(N)c(Cl)[nH]1 + Cl (hydrogen chloride) = N#Cc1nc(N)c[nH]1 + ClCl (chlorine)", "type": "reverse of the chlorination of the aromatic ring", "delta_h_kj_per_mol": 107.4}
{"reaction": "N#Cc1nc(N)c([N+](=O)[O-])[nH]1 + O (water) = N#Cc1nc(N)c[nH]1 + O[N+](=O)[O-] (nitric acid)", "type": "reverse of the nitration of the aromatic ring with nitric acid", "delta_h_kj_per_mol": 131.2}
{"reaction": "C#N (hydrogen cyanide) + Cc1nc(N)c[nH]1 = N#Cc1nc(N)c[nH]1 + C (methane)", "type": "reverse of the exchange of groups with methane", "delta_h_kj_per_mol": -18.1}
{"reaction": "NC(=O)c1nc(N)c[nH]1 = N#Cc1nc(N)c[nH]1 + O (water)", "type": "reverse of the addition of water to the C≡N bond", "delta_h_kj_per_mol": 112.8}
{"reaction": "N#Cc1nc(S)c([N+](=O)[O-])[nH]1 + O (water) = N#Cc1nc(S)c[nH]1 + O[N+](=O)[O-] (nitric acid)", "type": "reverse of the nitration of the aromatic ring with nitric acid", "delta_h_kj_per_mol": 110.7}
{"reaction": "N#Cc1nc(S)c(Cl)[nH]1 + Cl (hydrogen chloride) = N#Cc1nc(S)c[nH]1 + ClCl (chlorine)", "type": "reverse of the chlorination of the aromatic ring", "delta_h_kj_per_mol": 104.8}
{"reaction": "NC(=O)c1c[nH]c(Cl)n1 + Br (hydrogen bromide) = NC(=O)c1c[nH]c(Br)n1 + Cl (hydrogen chloride)", "type": "reverse of the exchange of bromine for chlorine", "delta_h_kj_per_mol": -3.2}
{"reaction": "NC(=O)c1nc(Br)[nH]c1[N+](=O)[O-] + O (water) = NC(=O)c1c[nH]c(Br)n1 + O[N+](=O)[O-] (nitric acid)", "type": "reverse of the nitration of the aromatic ring with nitric acid", "delta_h_kj_per_mol": 79.2}
{"reaction": "Cc1c[nH]c(Br)n1 + NC=O (formamide) = NC(=O)c1c[nH]c(Br)n1 + C (methane)", "type": "reverse of the exchange of groups with methane", "delta_h_kj_per_mol": -47.1}
{"reaction": "NC(=O)c1nc(Br)[nH]c1Cl + Cl (hydrogen chloride) = NC(=O)c1c[nH]c(Br)n1 + ClCl (chlorine)", "type": "reverse of the chlorination of the aromatic ring", "delta_h_kj_per_mol": 99.5}
{"reaction": "Cc1c[nH]c(C(=O)O)n1 + NC=O (formamide) = NC(=O)c1c[nH]c(C(=O)O)n1 + C (methane)", "type": "reverse of the exchange of groups with methane", "delta_h_kj_per_mol": -40.1}
{"reaction": "Cc1nc(C(N)=O)c[nH]1 + O=CO (formic acid) = NC(=O)c1c[nH]c(C(=O)O)n1 + C (methane)", "type": "reverse of the exchange of groups with methane", "delta_h_kj_per_mol": -30.9}
{"reaction": "N (ammonia) + O=C(O)c1c[nH]c(C(=O)O)n1 = NC(=O)c1c[nH]c(C(=O)O)n1 + O (water)", "type": "reverse of the hydrolysis of the C(=O)-N bond", "delta_h_kj_per_mol": -19.5}
{"reaction": "NC(=O)c1nc(C(=O)O)[nH]c1Cl + Cl (hydrogen chloride) = NC(=O)c1c[nH]c(C(=O)O)n1 + ClCl (chlorine)", "type": "reverse of the chlorination of the aromatic ring", "delta_h_kj_per_mol": 97.9}
{"reaction": "NC(=O)c1nc(C(F)(F)F)[nH]c1Cl + Cl (hydrogen chloride) = NC(=O)c1c[nH]c(C(F)(F)F)n1 + ClCl (chlorine)", "type": "reverse of the chlorination of the aromatic ring", "delta_h_kj_per_mol": 97.9}
{"reaction": "Cc1nc(C(N)=O)c[nH]1 + FC(F)F (fluoroform) = NC(=O)c1c[nH]c(C(F)(F)F)n1 + C (methane)", "type": "reverse of the exchange of groups with methane", "delta_h_kj_per_mol": 3.2}
{"reaction": "NC(=O)c1nc(C(F)(F)F)[nH]c1[N+](=O)[O-] + O (water) = NC(=O)c1c[nH]c(C(F)(F)F)n1 + O[N+](=O)[O-] (nitric acid)", "type": "reverse of the nitration of the aromatic ring with nitric acid", "delta_h_kj_per_mol": 74.1}
{"reaction": "N (ammonia) + O=C(O)c1c[nH]c(C(F)(F)F)n1 = NC(=O)c1c[nH]c(C(F)(F)F)n1 + O (water)", "type": "reverse of the hydrolysis of the C(=O)-N bond", "delta_h_kj_per_mol": -19.7}
{"reaction": "N (ammonia) + NC(=O)c1nc(C(=O)O)c[nH]1 = NC(=O)c1c[nH]c(C(N)=O)n1 + O (water)", "type": "reverse of the hydrolysis of the C(=O)-N bond", "delta_h_kj_per_mol": -17.8}
{"reaction": "Cc1nc(C(N)=O)c[nH]1 + NC=O (formamide) = NC(=O)c1c[nH]c(C(N)=O)n1 + C (methane)", "type": "reverse of the exchange of groups with methane", "delta_h_kj_per_mol": -46.8}
{"reaction": "NC(=O)c1nc(C(N)=O)c(Cl)[nH]1 + Cl (hydrogen chloride) = NC(=O)c1c[nH]c(C(N)=O)n1 + ClCl (chlorine)", "type": "reverse of the chlorination of the aromatic ring", "delta_h_kj_per_mol": 99.1}
{"reaction": "N (ammonia) + NC(=O)c1c[nH]c(C(=O)O)n1 = NC(=O)c1c[nH]c(C(N)=O)n1 + O (water)", "type": "reverse of the hydrolysis of the C(=O)-N bond", "delta_h_kj_per_mol": -22.8}